Bond dissociation enthalpy by substituent, computed (isolated molecules, 298.15 K, machine-learned potential, ±3 kJ/mol)

substituent: molecule; product; bond dissociation enthalpy (kJ/mol)
aminomethyl: CC(=O)NC(CN)NC(=O)c1ccccc1; CC(=O)NC(CN)NC(=O)c1c[c]ccc1 + [H]; 464.3
tert-butyl: CC(=O)NC(NC(=O)c1ccccc1)C(C)(C)C; CC(=O)NC(NC(=O)c1c[c]ccc1)C(C)(C)C + [H]; 470.5
methyl: CC(=O)NC(C)NC(=O)c1ccccc1; CC(=O)NC(C)NC(=O)c1c[c]ccc1 + [H]; 471.6
cyclopropyl: CC(=O)NC(NC(=O)c1ccccc1)C1CC1; CC(=O)NC(NC(=O)c1c[c]ccc1)C1CC1 + [H]; 471.8
isopropyl: CC(=O)NC(NC(=O)c1ccccc1)C(C)C; CC(=O)NC(NC(=O)c1c[c]ccc1)C(C)C + [H]; 471.8
amino: CC(=O)NC(N)NC(=O)c1ccccc1; CC(=O)NC(N)NC(=O)c1c[c]ccc1 + [H]; 471.9
ethyl: CCC(NC(C)=O)NC(=O)c1ccccc1; CCC(NC(C)=O)NC(=O)c1c[c]ccc1 + [H]; 472.1
fluoro: CC(=O)NC(F)NC(=O)c1ccccc1; CC(=O)NC(F)NC(=O)c1c[c]ccc1 + [H]; 472.2
vinyl: C=CC(NC(C)=O)NC(=O)c1ccccc1; C=CC(NC(C)=O)NC(=O)c1c[c]ccc1 + [H]; 472.2
carbamoyl: CC(=O)NC(NC(=O)c1ccccc1)C(N)=O; CC(=O)NC(NC(=O)c1c[c]ccc1)C(N)=O + [H]; 472.2
ethynyl: C#CC(NC(C)=O)NC(=O)c1ccccc1; C#CC(NC(C)=O)NC(=O)c1c[c]ccc1 + [H]; 472.2
methylsulfonyl: CC(=O)NC(NC(=O)c1ccccc1)S(C)(=O)=O; CC(=O)NC(NC(=O)c1c[c]ccc1)S(C)(=O)=O + [H]; 472.3
bromo: CC(=O)NC(Br)NC(=O)c1ccccc1; CC(=O)NC(Br)NC(=O)c1c[c]ccc1 + [H]; 472.4
hydroxy: CC(=O)NC(O)NC(=O)c1ccccc1; CC(=O)NC(O)NC(=O)c1c[c]ccc1 + [H]; 472.4
methoxy: COC(NC(C)=O)NC(=O)c1ccccc1; COC(NC(C)=O)NC(=O)c1c[c]ccc1 + [H]; 472.4
methoxycarbonyl: COC(=O)C(NC(C)=O)NC(=O)c1ccccc1; COC(=O)C(NC(C)=O)NC(=O)c1c[c]ccc1 + [H]; 472.7
trifluoromethyl: CC(=O)NC(NC(=O)c1ccccc1)C(F)(F)F; CC(=O)NC(NC(=O)c1c[c]ccc1)C(F)(F)F + [H]; 473.0
formyl: CC(=O)NC(C=O)NC(=O)c1ccccc1; CC(=O)NC(C=O)NC(=O)c1c[c]ccc1 + [H]; 473.0
acetoxy: CC(=O)NC(NC(=O)c1ccccc1)OC(C)=O; CC(=O)NC(NC(=O)c1c[c]ccc1)OC(C)=O + [H]; 473.1
carboxy: CC(=O)NC(NC(=O)c1ccccc1)C(=O)O; CC(=O)NC(NC(=O)c1c[c]ccc1)C(=O)O + [H]; 473.4